## Electron affinities of radicals, calculated (isolated molecules, 298.15 K, ±1.9 kJ/mol)

radical           anion              electron affinity (kJ/mol)
CC=N[CH]C(=O)OC   CC=N[CH-]C(=O)OC   161
CC(C)CC=NC[S]     CC(C)CC=NC[S-]     214
CC(C)CC=NC[O]     CC(C)CC=NC[O-]     221
CC(C)CN=CC[S]     CC(C)CN=CC[S-]     225
CC(C)CN=C[CH]C#N  CC(C)CN=C[CH-]C#N  231
CC(C)CN=C[CH]C=O  CC(C)CN=C[CH-]C=O  235